Enthalpies of isomers, computed (isolated molecules, 298.15 K, ±0.017 eV):

**C10H13Br**

isomer	relative enthalpy (eV)
CC(C)(Br)Cc1ccccc1	0.000
C[C@H](CCBr)c1ccccc1	0.157
CC(C)(CBr)c1ccccc1	0.180
Br[C@@H]1C=C[C@H](C2CCC2)C=C1	1.902

**C6H12O3**

isomer	relative enthalpy (eV)
CCOC(=O)[C@H](O)CC	0.000
CCCOC(=O)[C@H](C)O	0.017
CO[C@H]1CCO[C@H](O)C1	0.925
CCO[C@H]1CCOCO1	1.083
CO[C@H]1CCOC[C@@H]1O	1.195

**C4H6O3S**

isomer	relative enthalpy (eV)
O=CCSCC(=O)O	0.000
CC#CCS(=O)(=O)O	1.691
C#CCCS(=O)(=O)O	1.748
CS(=O)(=O)[C@H]1CC1=O	2.165

**C5H7F**

isomer	relative enthalpy (eV)
F[C@H]1C=CCC1	0.000
C=CC(=C)CF	0.692
CC#C[C@H](C)F	1.110
FC[C@H]1C=CC1	1.166